**Conformers (computed, isolated molecules, atoms numbered as in the SMILES, hydrogens last, from a machine-learned potential, ±0.1 kcal/mol)**

**CSCC(=O)N(C)CC(F)F**

conformer: shape | energy above the lowest (kcal/mol)
- 1: C1-S2-C3-C4 60°; S2-C3-C4-O5 -100°; C3-C4-N6-C7 8°; C4-N6-C8-C9 -79°; N6-C8-C9-F10 -178° | 0.00
- 2: C1-S2-C3-C4 -66°; S2-C3-C4-O5 93°; C3-C4-N6-C7 6°; C4-N6-C8-C9 -83°; N6-C8-C9-F10 180° | 0.14
- 3: C1-S2-C3-C4 61°; S2-C3-C4-O5 -100°; C3-C4-N6-C7 179°; C4-N6-C8-C9 -100°; N6-C8-C9-F10 177° | 1.17
- 4: C1-S2-C3-C4 -57°; S2-C3-C4-O5 105°; C3-C4-N6-C7 2°; C4-N6-C8-C9 -99°; N6-C8-C9-F10 -67° | 1.56
- 5: C1-S2-C3-C4 63°; S2-C3-C4-O5 -96°; C3-C4-N6-C7 1°; C4-N6-C8-C9 -102°; N6-C8-C9-F10 -65° | 1.60

**C[C@]12[C@@H](NN)OCC[C@]1(NCCc1ccccn1)N(CS)C[C@H]2O**

- 1: C2-C3-N4-N5 -173°; C3-N4-N5-H30 -76°; C8-C9-N10-C11 -60°; C9-N10-C11-C12 161°; N10-C11-C12-C13 -65°; C1 on C2 axial; C23 on C2 equatorial; N4 on C3 axial; N10 on C9 axial; N19 on C9 equatorial; hydrogen bond N4-H···O24 2.13 Å; hydrogen bond O24-H···N10 1.95 Å | 0.00
- 2: C2-C3-N4-N5 -163°; C3-N4-N5-H30 -146°; C8-C9-N10-C11 -62°; C9-N10-C11-C12 -152°; N10-C11-C12-C13 62°; C1 on C2 axial; C23 on C2 equatorial; N4 on C3 axial; N10 on C9 axial; N19 on C9 equatorial; hydrogen bond N4-H···O24 2.06 Å; hydrogen bond O24-H···N10 1.93 Å | 2.59
- 3: C2-C3-N4-N5 -92°; C3-N4-N5-H30 -172°; C8-C9-N10-C11 -42°; C9-N10-C11-C12 -163°; N10-C11-C12-C13 -53°; C1 on C2 axial; C23 on C2 equatorial; N4 on C3 axial; N10 on C9 axial; N19 on C9 equatorial; hydrogen bond N5-H···O24 1.97 Å; hydrogen bond O24-H···N10 2.11 Å | 5.83
- 4: C2-C3-N4-N5 -71°; C3-N4-N5-H30 -99°; C8-C9-N10-C11 -70°; C9-N10-C11-C12 -173°; N10-C11-C12-C13 -62°; C1 on C2 axial; C23 on C2 equatorial; N4 on C3 axial; N10 on C9 axial; N19 on C9 equatorial; hydrogen bond N4-H···N10 2.03 Å; hydrogen bond N10-H···O24 1.98 Å | 6.19